Calculated positions (Å) and forces (eV/Å, ±0.009), distorted molecules. Atoms in the order of the SMILES, hydrogens last

## CC(=O)NC(=S)NCCO

Energy above the relaxed shape: 0.325 eV

atom x y z Fx Fy Fz
C1 1.658 3.166 0.265 1.011 0.921 0.719
C2 1.101 1.867 -0.200 -1.735 0.773 1.949
O3 1.553 1.257 -1.108 1.057 -1.456 -2.074
N4 -0.033 1.450 0.511 0.185 0.946 0.489
C5 -0.818 0.315 0.354 -0.255 0.139 0.794
S6 -2.101 0.076 1.423 0.382 0.106 -0.388
N7 -0.450 -0.489 -0.622 1.585 0.391 -1.040
C8 -1.032 -1.744 -0.918 -2.749 -1.093 1.170
C9 -0.384 -2.953 -0.178 -1.064 2.001 0.061
O10 -0.314 -2.712 1.214 1.530 -0.992 -0.592
H11 0.952 3.994 0.131 0.118 -0.262 -0.216
H12 1.897 3.166 1.347 -0.183 -0.242 -0.526
H13 2.604 3.367 -0.276 -0.758 -0.088 0.229
H14 -0.326 2.044 1.292 0.095 -0.527 -0.557
H15 0.381 -0.211 -1.171 -0.590 0.011 0.618
H16 -1.018 -1.927 -1.978 0.155 0.030 -0.477
H17 -2.143 -1.651 -0.612 1.651 -0.322 -0.440
H18 0.594 -3.036 -0.614 0.684 -0.491 0.305
H19 -0.998 -3.810 -0.382 -0.080 -0.580 -0.273
H20 -1.046 -2.187 1.482 -1.040 0.735 0.252

## N=C(Cl)CC(N)=O

Energy above the relaxed shape: 1.220 eV

atom x y z Fx Fy Fz
N1 1.251 -0.998 -1.597 5.093 -4.154 -4.772
C2 0.125 -0.796 -1.448 -7.859 2.595 3.075
Cl3 -1.180 -1.473 -2.415 0.012 -0.312 -0.430
C4 -0.526 0.110 -0.346 -2.354 -0.561 -2.104
C5 0.372 0.524 0.747 1.991 -0.802 -4.418
N6 -0.181 0.705 1.873 -2.255 1.070 7.886
O7 1.559 0.668 0.477 0.473 0.482 0.951
H8 1.859 -0.550 -1.047 2.671 2.120 2.775
H9 -0.922 1.001 -0.933 0.461 -0.850 0.935
H10 -1.434 -0.439 0.029 0.791 0.599 -0.334
H11 0.421 0.980 2.729 -1.254 -0.629 -2.323
H12 -1.183 0.469 2.158 2.230 0.443 -1.242